# Enthalpies of isomers (computed, gas phase, 298.15 K)

## C8H10F2O3 (±0.01 eV)

isomer: relative enthalpy (eV)
C=CO[C@H](/C=C\C(F)F)CC(=O)O: 0.055
C=CO[C@H](/C=C/C(F)F)CC(=O)O: 0.000

## C6H9N3O (±0.02 eV)

CCOc1cc(C)nnn1: 0.671
CNc1cccc(NO)n1: 0.297
C[C@H](CC=O)c1cnn[nH]1: 0.000
OCC[C@H]1Cc2[nH]nnc21: 1.952
COc1ccnc(NN)c1: 0.109

## C16H16O (±0.012 eV)

Cc1ccc(/C=C\[C@H]2C[C@@H]2c2ccco2)cc1: 0.022
Cc1ccc(/C=C\[C@H]2C[C@H]2c2ccco2)cc1: 0.074
Cc1ccc(/C=C/[C@H]2C[C@@H]2c2ccco2)cc1: 0.018
Cc1ccc(/C=C/[C@H]2C[C@H]2c2ccco2)cc1: 0.000

## C8H8O2 (±0.009 eV)

C#CCCC(=O)/C=C/C=O: 0.000
C#CCCC(=O)/C=C\C=O: 0.112

## C14H14O3S (±0.03 eV)

COc1cc(-c2ccccc2)ccc1S(C)(=O)=O: 0.686
CS(=O)(=O)[C@H](Oc1ccccc1)c1ccccc1: 0.762
CS(=O)(=O)COc1cccc(-c2ccccc2)c1: 0.719
CS(=O)(=O)c1ccc(O)c(Cc2ccccc2)c1: 0.129
COc1ccc([C@H](Cc2cccs2)C(=O)O)cc1: 0.000
COS(=O)(=O)c1cccc(-c2ccc(C)cc2)c1: 0.188
CS(=O)(=O)c1cccc(OCc2ccccc2)c1: 0.686
COc1ccc(CSC(=O)Cc2ccco2)cc1: 1.006
COc1ccc(COC(=S)Cc2ccco2)cc1: 1.598
CS(=O)(=O)Cc1cccc(Oc2ccccc2)c1: 0.545
COS(=O)(=O)c1cccc(Cc2ccccc2)c1: 0.356

## C7H12N2O2 (±0.02 eV)

C[C@H](OCCO)n1ccnc1: 0.416
N#CCCN(C=O)CCCO: 0.000
CN(C)COC(=O)CCC#N: 0.095

## C8H10BrN3O2 (±0.03 eV)

CC(=O)Oc1cc(Br)nc(N(C)C)n1: 0.000
C=COc1nnc(C)c(N)c1OCBr: 2.229
CO[C@@H]1C[C@H](C(=O)c2nnc(Br)[nH]2)C1: 2.149
C[C@H](C[N+](=O)[O-])c1nccc(Br)c1N: 2.602

## C8H11NO3 (±0.01 eV)

C=C[C@H](N/C=C\C(C)=O)C(=O)O: 0.000
C=C[C@H](N/C=C/C(C)=O)C(=O)O: 0.169